Effects of one substituent, computed (isolated molecules, 298.15 K, machine-learned potential, ±2 kJ/mol)

Bond dissociation enthalpy

| substituent | molecule | product | bond dissociation enthalpy (kJ/mol) |
| --- | --- | --- | --- |
| methyl | C=CCC(C)CC=O | C=CCC(C)C[C]=O + [H] | 371.3 |
| dihydroxyboryl | C=CCC(CC=O)B(O)O | C=CCC(C[C]=O)B(O)O + [H] | 378.1 |
| H | C=CCCCC=O | C=CCCC[C]=O + [H] | 373.4 |
| allyl | C=CCC(CC=C)CC=O | C=CCC(C[C]=O)CC=C + [H] | 370.9 |
| cyclobutyl | C=CCC(CC=O)C1CCC1 | C=CCC(C[C]=O)C1CCC1 + [H] | 372.6 |
| 4-fluorophenyl | C=CCC(CC=O)c1ccc(F)cc1 | C=CCC(C[C]=O)c1ccc(F)cc1 + [H] | 373.2 |

| substituent | molecule | product | bond dissociation enthalpy (kJ/mol) |
| --- | --- | --- | --- |
| chloro | CS(=O)(=O)N1CC(Cl)CC1=O | CS(=O)(=O)N1C[C](Cl)CC1=O + [H] | 405.9 |
| bromo | CS(=O)(=O)N1CC(Br)CC1=O | CS(=O)(=O)N1C[C](Br)CC1=O + [H] | 409.4 |
| amino | CS(=O)(=O)N1CC(N)CC1=O | CS(=O)(=O)N1C[C](N)CC1=O + [H] | 385.5 |
| ethynyl | C#CC1CC(=O)N(S(C)(=O)=O)C1 | C#C[C]1CC(=O)N(S(C)(=O)=O)C1 + [H] | 363.6 |
| methoxy | COC1CC(=O)N(S(C)(=O)=O)C1 | CO[C]1CC(=O)N(S(C)(=O)=O)C1 + [H] | 401.9 |
| H | CS(=O)(=O)N1CCCC1=O | CS(=O)(=O)N1C[CH]CC1=O + [H] | 412.8 |
| dimethylamino | CN(C)C1CC(=O)N(S(C)(=O)=O)C1 | CN(C)[C]1CC(=O)N(S(C)(=O)=O)C1 + [H] | 381.1 |
| ethyl | CCC1CC(=O)N(S(C)(=O)=O)C1 | CC[C]1CC(=O)N(S(C)(=O)=O)C1 + [H] | 406.0 |
| cyclopropyl | CS(=O)(=O)N1CC(C2CC2)CC1=O | CS(=O)(=O)N1C[C](C2CC2)CC1=O + [H] | 398.8 |
| hydroxy | CS(=O)(=O)N1CC(O)CC1=O | CS(=O)(=O)N1C[C](O)CC1=O + [H] | 401.8 |
| phenyl | CS(=O)(=O)N1CC(c2ccccc2)CC1=O | CS(=O)(=O)N1C[C](c2ccccc2)CC1=O + [H] | 357.2 |
| mercapto | CS(=O)(=O)N1CC(S)CC1=O | CS(=O)(=O)N1C[C](S)CC1=O + [H] | 387.8 |
| aminomethyl | CS(=O)(=O)N1CC(CN)CC1=O | CS(=O)(=O)N1C[C](CN)CC1=O + [H] | 406.9 |
| vinyl | C=CC1CC(=O)N(S(C)(=O)=O)C1 | C=C[C]1CC(=O)N(S(C)(=O)=O)C1 + [H] | 350.2 |
| acetoxy | CC(=O)OC1CC(=O)N(S(C)(=O)=O)C1 | CC(=O)O[C]1CC(=O)N(S(C)(=O)=O)C1 + [H] | 417.4 |
| methylsulfonyl | CS(=O)(=O)C1CC(=O)N(S(C)(=O)=O)C1 | CS(=O)(=O)[C]1CC(=O)N(S(C)(=O)=O)C1 + [H] | 414.3 |
| formyl | CS(=O)(=O)N1CC(C=O)CC1=O | CS(=O)(=O)N1C[C](C=O)CC1=O + [H] | 372.1 |
| acetamido | CC(=O)NC1CC(=O)N(S(C)(=O)=O)C1 | CC(=O)N[C]1CC(=O)N(S(C)(=O)=O)C1 + [H] | 394.6 |
| cyano | CS(=O)(=O)N1CC(C#N)CC1=O | CS(=O)(=O)N1C[C](C#N)CC1=O + [H] | 377.9 |
| benzyl | CS(=O)(=O)N1CC(Cc2ccccc2)CC1=O | CS(=O)(=O)N1C[C](Cc2ccccc2)CC1=O + [H] | 410.2 |
| trifluoromethyl | CS(=O)(=O)N1CC(C(F)(F)F)CC1=O | CS(=O)(=O)N1C[C](C(F)(F)F)CC1=O + [H] | 417.9 |
| carboxy | CS(=O)(=O)N1CC(C(=O)O)CC1=O | CS(=O)(=O)N1C[C](C(=O)O)CC1=O + [H] | 381.3 |
| tert-butyl | CC(C)(C)C1CC(=O)N(S(C)(=O)=O)C1 | CC(C)(C)[C]1CC(=O)N(S(C)(=O)=O)C1 + [H] | 402.5 |
| methylthio | CSC1CC(=O)N(S(C)(=O)=O)C1 | CS[C]1CC(=O)N(S(C)(=O)=O)C1 + [H] | 385.4 |
| methyl | CC1CC(=O)N(S(C)(=O)=O)C1 | C[C]1CC(=O)N(S(C)(=O)=O)C1 + [H] | 404.4 |
| carbamoyl | CS(=O)(=O)N1CC(C(N)=O)CC1=O | CS(=O)(=O)N1C[C](C(N)=O)CC1=O + [H] | 386.8 |
| isopropyl | CC(C)C1CC(=O)N(S(C)(=O)=O)C1 | CC(C)[C]1CC(=O)N(S(C)(=O)=O)C1 + [H] | 407.8 |
| methoxycarbonyl | COC(=O)C1CC(=O)N(S(C)(=O)=O)C1 | COC(=O)[C]1CC(=O)N(S(C)(=O)=O)C1 + [H] | 382.4 |
| nitro | CS(=O)(=O)N1CC([N+](=O)[O-])CC1=O | CS(=O)(=O)N1C[C]([N+](=O)[O-])CC1=O + [H] | 398.9 |
| acetyl | CC(=O)C1CC(=O)N(S(C)(=O)=O)C1 | CC(=O)[C]1CC(=O)N(S(C)(=O)=O)C1 + [H] | 374.5 |
| fluoro | CS(=O)(=O)N1CC(F)CC1=O | CS(=O)(=O)N1C[C](F)CC1=O + [H] | 423.0 |
| hydroxymethyl | CS(=O)(=O)N1CC(CO)CC1=O | CS(=O)(=O)N1C[C](CO)CC1=O + [H] | 412.6 |

Proton affinity

| substituent | molecule | product | proton affinity (kJ/mol) |
| --- | --- | --- | --- |
| cyanomethyl | N#CCCC(CN)C1CC1 | N#CCCC(C[NH3+])C1CC1 | 940.9 |
| methoxy | COCC(CN)C1CC1 | COCC(C[NH3+])C1CC1 | 975.2 |
| propynyl | CC#CCC(CN)C1CC1 | CC#CCC(C[NH3+])C1CC1 | 961.9 |
| amino | NCC(CN)C1CC1 | NCC(C[NH3+])C1CC1 | 987.1 |
| 4-aminophenyl | NCC(Cc1ccc(N)cc1)C1CC1 | Nc1ccc(CC(C[NH3+])C2CC2)cc1 | 975.7 |
| cyclopropyl | NCC(CC1CC1)C1CC1 | [NH3+]CC(CC1CC1)C1CC1 | 952.0 |
| H | CC(CN)C1CC1 | CC(C[NH3+])C1CC1 | 937.6 |
| phenoxy | NCC(COc1ccccc1)C1CC1 | [NH3+]CC(COc1ccccc1)C1CC1 | 964.0 |